Acidities, computed (isolated molecules, 298.15 K, machine-learned potential, ±0.5 kcal/mol)

CC(=O)Oc1cncc(C=O)c1

ion formed: atom | deprotonation enthalpy (kcal/mol)
[CH2-]C(=O)Oc1cncc(C=O)c1: C | 351.5

Brc1ccc2nc(C3CC3)[nH]c2c1

Brc1ccc2nc(C3CC3)[n-]c2c1: N | 334.5

CN1CCC([N+](=O)[O-])C1

CN1CC[C-]([N+](=O)[O-])C1: C | 353.6

C=Cc1ncc(C(=O)O)cn1

C=Cc1ncc(C(=O)[O-])cn1: O | 330.9

NCCOC(=O)c1cccc(C(F)(F)F)c1

[NH-]CCOC(=O)c1cccc(C(F)(F)F)c1: N | 386.0

NC(=O)C1C2CCCC21

[NH-]C(=O)C1C2CCCC21: N | 360.5
NC(=O)[C-]1C2CCCC12: C | 383.2

CCCC(=O)c1cccc(Cl)c1

CC[CH-]C(=O)c1cccc(Cl)c1: C | 355.5

Fc1cc(Cc2ccccc2)n[nH]1

Fc1cc(Cc2ccccc2)n[n-]1: N | 341.2

NC(=O)COC(=O)c1cccc(O)c1

NC(=O)COC(=O)c1cccc([O-])c1: O | 336.7
[NH-]C(=O)COC(=O)c1cccc(O)c1: N | 349.8
NC(=O)[CH-]OC(=O)c1cccc(O)c1: C | 364.4

CC(=O)c1ccc([N+](=O)[O-])nn1

[CH2-]C(=O)c1ccc([N+](=O)[O-])nn1: C | 345.4

FCNC1CCC(C(F)(F)F)N1

FCNC1CCC(C(F)(F)F)[N-]1: N | 371.5